Conformers, calculated (isolated molecules, atoms numbered as in the SMILES, hydrogens last, ±0.4 kJ/mol)

CC(=O)N/C=C/C=C/C=C/CC(=O)O

| conformer | shape | ΔE (kJ/mol) |
| --- | --- | --- |
| 1 | C1-C2-N4-C5 178°; C2-N4-C5-C6 -179°; C5-C6-C7-C8 -179°; C7-C8-C9-C10 -179°; C9-C10-C11-C12 -129° | 0.0 |
| 2 | C1-C2-N4-C5 -178°; C2-N4-C5-C6 180°; C5-C6-C7-C8 179°; C7-C8-C9-C10 179°; C9-C10-C11-C12 114° | 1.4 |
| 3 | C1-C2-N4-C5 0°; C2-N4-C5-C6 -180°; C5-C6-C7-C8 180°; C7-C8-C9-C10 180°; C9-C10-C11-C12 129° | 5.8 |
| 4 | C1-C2-N4-C5 -177°; C2-N4-C5-C6 179°; C5-C6-C7-C8 -180°; C7-C8-C9-C10 180°; C9-C10-C11-C12 8° | 6.1 |
| 5 | C1-C2-N4-C5 178°; C2-N4-C5-C6 -180°; C5-C6-C7-C8 -180°; C7-C8-C9-C10 180°; C9-C10-C11-C12 3° | 7.7 |

CC(=O)N/C=C/C=C\C=C/CC(=O)O

| conformer | shape | ΔE (kJ/mol) |
| --- | --- | --- |
| 1 | C1-C2-N4-C5 177°; C2-N4-C5-C6 -179°; C5-C6-C7-C8 180°; C7-C8-C9-C10 -180°; C9-C10-C11-C12 -169° | 0.0 |
| 2 | C1-C2-N4-C5 -179°; C2-N4-C5-C6 -179°; C5-C6-C7-C8 180°; C7-C8-C9-C10 -179°; C9-C10-C11-C12 -162° | 0.0 |
| 3 | C1-C2-N4-C5 -178°; C2-N4-C5-C6 179°; C5-C6-C7-C8 180°; C7-C8-C9-C10 -176°; C9-C10-C11-C12 -92° | 2.0 |
| 4 | C1-C2-N4-C5 -7°; C2-N4-C5-C6 -177°; C5-C6-C7-C8 -162°; C7-C8-C9-C10 53°; C9-C10-C11-C12 -114° | 3.8 |

CC(=O)N/C=C/C=C\C=C\CC(=O)O

| conformer | shape | ΔE (kJ/mol) |
| --- | --- | --- |
| 1 | C1-C2-N4-C5 177°; C2-N4-C5-C6 -171°; C5-C6-C7-C8 -35°; C7-C8-C9-C10 158°; C9-C10-C11-C12 21°; hydrogen bond O14-H···O3 1.85 Å | 0.0 |
| 2 | C1-C2-N4-C5 178°; C2-N4-C5-C6 -179°; C5-C6-C7-C8 -179°; C7-C8-C9-C10 179°; C9-C10-C11-C12 128° | 2.1 |
| 3 | C1-C2-N4-C5 -178°; C2-N4-C5-C6 179°; C5-C6-C7-C8 180°; C7-C8-C9-C10 -180°; C9-C10-C11-C12 129° | 2.1 |
| 4 | C1-C2-N4-C5 179°; C2-N4-C5-C6 -180°; C5-C6-C7-C8 176°; C7-C8-C9-C10 -44°; C9-C10-C11-C12 -118° | 6.4 |
| 5 | C1-C2-N4-C5 177°; C2-N4-C5-C6 -179°; C5-C6-C7-C8 -179°; C7-C8-C9-C10 -180°; C9-C10-C11-C12 -2° | 6.5 |

CC(=O)N/C=C/C=C/C=C/CCl

| conformer | shape | ΔE (kJ/mol) |
| --- | --- | --- |
| 1 | C1-C2-N4-C5 178°; C2-N4-C5-C6 -179°; C5-C6-C7-C8 -179°; C7-C8-C9-C10 -179°; C9-C10-C11-Cl12 116° | 0.0 |
| 2 | C1-C2-N4-C5 178°; C2-N4-C5-C6 -179°; C5-C6-C7-C8 -180°; C7-C8-C9-C10 180°; C9-C10-C11-Cl12 1° | 4.1 |
| 3 | C1-C2-N4-C5 0°; C2-N4-C5-C6 -180°; C5-C6-C7-C8 180°; C7-C8-C9-C10 -179°; C9-C10-C11-Cl12 116° | 5.8 |
| 4 | C1-C2-N4-C5 177°; C2-N4-C5-C6 1°; C5-C6-C7-C8 -180°; C7-C8-C9-C10 180°; C9-C10-C11-Cl12 -115° | 7.7 |
| 5 | C1-C2-N4-C5 -179°; C2-N4-C5-C6 0°; C5-C6-C7-C8 -180°; C7-C8-C9-C10 -180°; C9-C10-C11-Cl12 0° | 11.2 |

CC(=O)N/C=C/C=C/C=C\CCl

| conformer | shape | ΔE (kJ/mol) |
| --- | --- | --- |
| 1 | C1-C2-N4-C5 178°; C2-N4-C5-C6 -179°; C5-C6-C7-C8 -179°; C7-C8-C9-C10 -178°; C9-C10-C11-Cl12 -113° | 0.0 |
| 2 | C1-C2-N4-C5 0°; C2-N4-C5-C6 180°; C5-C6-C7-C8 180°; C7-C8-C9-C10 179°; C9-C10-C11-Cl12 113° | 5.8 |
| 3 | C1-C2-N4-C5 176°; C2-N4-C5-C6 3°; C5-C6-C7-C8 180°; C7-C8-C9-C10 179°; C9-C10-C11-Cl12 115° | 7.6 |
| 4 | C1-C2-N4-C5 178°; C2-N4-C5-C6 -179°; C5-C6-C7-C8 179°; C7-C8-C9-C10 -39°; C9-C10-C11-Cl12 101° | 9.5 |
| 5 | C1-C2-N4-C5 -1°; C2-N4-C5-C6 0°; C5-C6-C7-C8 180°; C7-C8-C9-C10 179°; C9-C10-C11-Cl12 113° | 19.6 |

CC(=O)N/C=C/C=C\C=C/CF

| conformer | shape | ΔE (kJ/mol) |
| --- | --- | --- |
| 1 | C1-C2-N4-C5 -179°; C2-N4-C5-C6 179°; C5-C6-C7-C8 180°; C7-C8-C9-C10 -179°; C9-C10-C11-F12 -133° | 0.0 |
| 2 | C1-C2-N4-C5 -179°; C2-N4-C5-C6 180°; C5-C6-C7-C8 180°; C7-C8-C9-C10 180°; C9-C10-C11-F12 1° | 5.4 |
| 3 | C1-C2-N4-C5 0°; C2-N4-C5-C6 -180°; C5-C6-C7-C8 179°; C7-C8-C9-C10 178°; C9-C10-C11-F12 127° | 5.5 |
| 4 | C1-C2-N4-C5 179°; C2-N4-C5-C6 179°; C5-C6-C7-C8 -177°; C7-C8-C9-C10 51°; C9-C10-C11-F12 135° | 6.4 |
| 5 | C1-C2-N4-C5 177°; C2-N4-C5-C6 1°; C5-C6-C7-C8 -180°; C7-C8-C9-C10 179°; C9-C10-C11-F12 0° | 11.5 |